## Proton affinities (computed, gas phase, 298.15 K, ±3 kJ/mol)

### Fc1ccc2ccc(Cc3ccccc3)cc2n1

ion formed: atom | proton affinity (kJ/mol)
Fc1ccc2ccc(Cc3ccccc3)cc2[nH+]1: N | 929

### C[Si](C)(C)C1OC1c1ccc(C(F)(F)F)cc1

C[Si](C)(C)C1[OH+]C1c1ccc(C(F)(F)F)cc1: O | 830

### CC(=O)CC(C)COC(C)=O

CC(=O)OCC(C)CC(C)=[OH+]: O | 904
CC(=O)CC(C)COC(C)=[OH+]: O | 903